## Effects of one substituent (calculated, gas phase, 298.15 K, machine-learned potential, ±2 kJ/mol)

### Bond dissociation enthalpy

{"substituent": "fluoro", "molecule": "CC(C)(C)COC(=O)C(O)F", "product": "CC(C)(C)COC(=O)[CH]F + [OH]", "bond_dissociation_enthalpy_kj_per_mol": 413}
{"substituent": "acetoxy", "molecule": "CC(=O)OC(O)C(=O)OCC(C)(C)C", "product": "CC(=O)O[CH]C(=O)OCC(C)(C)C + [OH]", "bond_dissociation_enthalpy_kj_per_mol": 390}
{"substituent": "amino", "molecule": "CC(C)(C)COC(=O)C(N)O", "product": "CC(C)(C)COC(=O)[CH]N + [OH]", "bond_dissociation_enthalpy_kj_per_mol": 337}
{"substituent": "hydroxymethyl", "molecule": "CC(C)(C)COC(=O)C(O)CO", "product": "CC(C)(C)COC(=O)[CH]CO + [OH]", "bond_dissociation_enthalpy_kj_per_mol": 395}
{"substituent": "vinyl", "molecule": "C=CC(O)C(=O)OCC(C)(C)C", "product": "C=C[CH]C(=O)OCC(C)(C)C + [OH]", "bond_dissociation_enthalpy_kj_per_mol": 325}

{"substituent": "fluoromethyl", "molecule": "C#CCC(O)(C#N)CCF", "product": "C#CC[C](C#N)CCF + [OH]", "bond_dissociation_enthalpy_kj_per_mol": 368}
{"substituent": "cyanomethyl", "molecule": "C#CCC(O)(C#N)CCC#N", "product": "C#CC[C](C#N)CCC#N + [OH]", "bond_dissociation_enthalpy_kj_per_mol": 368}
{"substituent": "H", "molecule": "C#CCC(C)(O)C#N", "product": "C#CC[C](C)C#N + [OH]", "bond_dissociation_enthalpy_kj_per_mol": 365}
{"substituent": "cyclobutyl", "molecule": "C#CCC(O)(C#N)CC1CCC1", "product": "C#CC[C](C#N)CC1CCC1 + [OH]", "bond_dissociation_enthalpy_kj_per_mol": 363}
{"substituent": "hydroxy", "molecule": "C#CCC(O)(C#N)CO", "product": "C#CC[C](C#N)CO + [OH]", "bond_dissociation_enthalpy_kj_per_mol": 373}

### Deprotonation enthalpy

{"substituent": "formyl", "molecule": "NC(=O)CC(N)CC=O", "product": "NC(=O)[CH-]C(N)CC=O", "deprotonation_enthalpy_kj_per_mol": 1528}
{"substituent": "methyl", "molecule": "CCC(N)CC(N)=O", "product": "CCC(N)[CH-]C(N)=O", "deprotonation_enthalpy_kj_per_mol": 1559}
{"substituent": "methoxycarbonyl", "molecule": "COC(=O)CC(N)CC(N)=O", "product": "COC(=O)CC(N)[CH-]C(N)=O", "deprotonation_enthalpy_kj_per_mol": 1548}
{"substituent": "methoxy", "molecule": "COCC(N)CC(N)=O", "product": "COCC(N)[CH-]C(N)=O", "deprotonation_enthalpy_kj_per_mol": 1552}
{"substituent": "acetyl", "molecule": "CC(=O)CC(N)CC(N)=O", "product": "CC(=O)CC(N)[CH-]C(N)=O", "deprotonation_enthalpy_kj_per_mol": 1530}